# Geometry and vibrations (calculated, gas phase, Å, at the energy minimum)

## CC(C)(CBr)[C@]1(Br)C[C@H](CCn2cc(CS)nn2)[C@@H](C=O)CS1, C15H23Br2N3OS2

Vibrational wavenumbers, cm⁻¹: 12, 24, 31, 36, 51, 61, 70, 78, 89, 105, 111, 148, 162, 169, 185, 190, 225, 247, 255, 260, 269, 277, 289, 295, 304, 315, 326, 341, 363, 377, 386, 406, 416, 434, 473, 526, 534, 550, 606, 641, 667, 672, 696, 717, 732, 766, 772, 792, 802, 810, 818, 858, 899, 910, 915, 954, 966, 967, 990, 994, 998, 1035, 1041, 1042, 1061, 1079, 1098, 1107, 1128, 1144, 1153, 1167, 1179, 1187, 1197, 1210, 1233, 1235, 1268, 1278, 1281, 1284, 1290, 1296, 1309, 1328, 1352, 1361, 1386, 1398, 1405, 1409, 1412, 1420, 1421, 1427, 1465, 1467, 1474, 1479, 1485, 1489, 1494, 1495, 1509, 1512, 1514, 1598, 1774, 2706, 2889, 3020, 3033, 3039, 3040, 3041, 3054, 3070, 3077, 3083, 3096, 3099, 3101, 3114, 3116, 3128, 3132, 3133, 3143, 3152, 3164, 3282
Zero-point energy: 232.2 kcal/mol
Entropy at 298.15 K (vibrations below 60 cm^-1 counted as 60): 715.7 J/(mol K)
Rotational constants (GHz): 0.224, 0.105, 0.084

46
CC(C)(CBr)[C@]1(Br)C[C@H](CCn2cc(CS)nn2)[C@@H](C=O)CS1
H -3.163 0.248 -0.745
Br -0.805 -3.650 -0.827
C -1.819 1.862 -0.512
H 1.845 -4.158 -1.699
H 2.336 -0.362 -1.502
H -1.937 3.092 2.064
C 0.796 3.750 3.327
H 0.762 -1.622 2.718
H -2.603 2.606 -0.651
H 2.796 -3.414 -2.992
C -2.433 0.563 0.005
C 2.308 -3.232 -2.034
H 0.109 -3.521 -3.428
H -0.428 -2.618 1.868
H -1.186 -0.853 -1.850
N -0.818 2.418 0.378
C -1.471 -0.610 0.258
C 2.045 -0.832 -2.437
H 3.074 -2.949 -1.313
H -2.097 -1.502 0.361
C 0.189 -1.720 1.796
C -1.639 -0.400 2.726
H -1.316 1.719 -1.466
H 1.060 -2.345 -4.343
H 1.711 5.658 2.269
C -0.975 2.944 1.610
C 0.431 -2.483 -3.464
C 0.359 -2.019 -0.937
H 1.779 3.347 3.553
C 0.306 3.172 2.052
H -2.358 -1.242 2.788
H -0.443 -1.849 -3.584
N 0.484 2.315 0.065
N 1.168 2.777 1.077
C -0.563 -0.806 -0.954
O -1.659 0.479 3.554
H -0.040 0.403 1.576
H 2.933 -1.059 -3.018
C -0.676 -0.480 1.568
H -3.002 0.776 0.914
H 0.083 0.068 -1.046
S 1.427 -1.984 0.518
Br 1.178 0.577 -3.480
H 0.124 3.502 4.146
S 0.878 5.570 3.312
C 1.247 -2.135 -2.218

## COC(=O)c1cc(S(N)(=O)=O)nc(NO)n1, C6H8N4O5S

Vibrational wavenumbers, cm⁻¹: 28, 32, 81, 95, 110, 130, 150, 157, 200, 210, 217, 245, 266, 294, 321, 340, 384, 394, 425, 460, 479, 502, 527, 552, 577, 608, 682, 733, 777, 793, 811, 860, 908, 923, 982, 1004, 1041, 1076, 1104, 1131, 1186, 1201, 1217, 1242, 1257, 1355, 1378, 1428, 1463, 1480, 1491, 1498, 1506, 1571, 1582, 1612, 1626, 1788, 3070, 3154, 3189, 3256, 3558, 3597, 3624, 3683
Zero-point energy: 105.2 kcal/mol
Entropy at 298.15 K (vibrations below 60 cm^-1 counted as 60): 529.2 J/(mol K)
Rotational constants (GHz): 0.696, 0.308, 0.224

24
COC(=O)c1cc(S(N)(=O)=O)nc(NO)n1
H 2.268 1.373 -3.940
H 0.728 1.858 0.795
C 2.626 0.424 -3.551
H -0.327 -2.782 -1.582
N -1.527 -2.631 -0.149
H -3.107 0.581 3.554
N -2.607 1.242 2.981
H 2.661 -0.327 -4.330
C -0.613 0.299 1.493
H 3.606 0.565 -3.104
O 1.708 -0.086 -2.572
O -0.957 -3.402 -1.177
O -0.649 0.158 4.071
H -2.912 2.199 3.055
N -1.194 -0.868 1.295
C 0.273 0.900 0.607
H -1.716 -3.217 0.650
O -0.433 2.399 2.991
N -0.024 -1.016 -0.787
S -0.990 1.089 3.051
C -0.875 -1.465 0.138
O 2.020 1.809 -1.405
C 0.538 0.166 -0.540
C 1.504 0.730 -1.545

## N#CCNC(=O)OCCl, C4H5ClN2O2

Vibrational wavenumbers, cm⁻¹: 21, 45, 70, 88, 234, 240, 334, 348, 374, 468, 492, 619, 689, 750, 787, 888, 919, 1022, 1054, 1080, 1184, 1250, 1302, 1308, 1376, 1395, 1472, 1484, 1563, 1822, 2298, 3087, 3130, 3142, 3213, 3655
Zero-point energy: 61.8 kcal/mol
Entropy at 298.15 K (vibrations below 60 cm^-1 counted as 60): 409.9 J/(mol K)
Rotational constants (GHz): 4.927, 0.535, 0.528

14
N#CCNC(=O)OCCl
H -0.868 3.302 0.617
O -0.639 1.429 -0.049
N -0.150 -0.609 -0.770
C 1.862 -1.890 -1.199
H -0.330 -0.192 -1.666
H -0.092 -2.637 -1.247
H -0.205 2.142 1.831
C 0.481 -1.900 -0.688
O 0.133 -0.111 1.437
N 2.935 -1.872 -1.627
H 0.494 -2.194 0.359
C -0.903 2.299 1.018
C -0.181 0.200 0.319
Cl -2.538 2.034 1.665

## C1CN[C@H]2[C@H]3NCC[C@H]3CCN[C@H]2C1, C11H21N3

Vibrational wavenumbers, cm⁻¹: 58, 101, 151, 169, 178, 246, 264, 279, 282, 311, 351, 389, 419, 475, 508, 551, 573, 587, 659, 692, 737, 763, 829, 835, 848, 866, 876, 888, 910, 924, 961, 970, 989, 1005, 1026, 1035, 1063, 1076, 1091, 1102, 1116, 1127, 1148, 1173, 1181, 1203, 1210, 1222, 1236, 1244, 1254, 1278, 1286, 1300, 1312, 1331, 1331, 1357, 1361, 1364, 1372, 1375, 1379, 1387, 1396, 1403, 1417, 1425, 1450, 1469, 1478, 1489, 1491, 1492, 1505, 1513, 1529, 1532, 2881, 2965, 2968, 2983, 3006, 3015, 3020, 3023, 3038, 3050, 3052, 3067, 3078, 3080, 3081, 3084, 3101, 3110, 3519, 3550, 3551
Zero-point energy: 203.6 kcal/mol
Entropy at 298.15 K (vibrations below 60 cm^-1 counted as 60): 445.1 J/(mol K)
Rotational constants (GHz): 1.145, 0.586, 0.471

35
C1CN[C@H]2[C@H]3NCC[C@H]3CCN[C@H]2C1
H -1.656 1.827 -1.634
C 0.502 -0.314 1.890
N -2.106 -0.653 -0.172
H 1.463 0.812 3.508
C 1.093 -0.710 0.511
H -1.230 0.191 3.009
C -1.935 -0.841 1.262
H -1.346 0.879 -3.885
C 0.352 -0.312 -0.759
N 2.424 -0.065 0.484
H 3.112 -0.657 0.041
H -2.342 0.317 -0.343
H 1.200 1.723 2.009
H 1.070 1.561 -0.823
H -0.816 -2.098 -0.857
C -1.360 -0.785 -2.494
H -1.040 -1.631 -3.102
H 3.183 -0.551 2.430
C -0.957 0.110 1.952
H -2.921 -0.726 1.715
H 1.187 -1.803 0.477
C 2.797 0.298 1.850
C -0.979 -1.028 -1.017
C -0.644 1.571 -1.970
H 1.018 -0.660 -1.571
N 0.156 1.130 -0.818
C 1.467 0.748 2.421
H 0.609 -1.198 2.528
H -1.636 -1.881 1.430
H -2.448 -0.744 -2.550
H -1.068 1.103 1.512
H 3.556 1.080 1.842
H 0.252 0.310 -3.452
C -0.746 0.506 -3.055
H -0.214 2.490 -2.368

## C1CN[C@H]2[C@@H]3NCC[C@H]3CCN[C@H]2C1, C11H21N3

Vibrational wavenumbers, cm⁻¹: 50, 103, 129, 166, 181, 227, 277, 300, 314, 352, 363, 395, 416, 464, 508, 515, 549, 607, 660, 686, 740, 789, 806, 836, 874, 886, 889, 902, 906, 947, 961, 978, 1009, 1025, 1038, 1040, 1058, 1075, 1096, 1110, 1130, 1151, 1155, 1160, 1174, 1180, 1202, 1216, 1228, 1254, 1274, 1277, 1286, 1305, 1313, 1325, 1335, 1340, 1350, 1358, 1373, 1388, 1393, 1402, 1403, 1408, 1415, 1421, 1447, 1481, 1483, 1486, 1495, 1498, 1500, 1511, 1512, 1526, 2925, 2928, 2932, 2965, 2967, 2973, 3018, 3022, 3036, 3042, 3061, 3064, 3067, 3075, 3081, 3090, 3094, 3112, 3512, 3527, 3539
Zero-point energy: 203.6 kcal/mol
Entropy at 298.15 K (vibrations below 60 cm^-1 counted as 60): 444.9 J/(mol K)
Rotational constants (GHz): 1.168, 0.558, 0.411

35
C1CN[C@H]2[C@@H]3NCC[C@H]3CCN[C@H]2C1
H 2.472 1.519 0.679
C -1.578 2.120 1.878
C 1.262 -2.234 -2.181
H -0.832 0.368 -1.620
C 2.039 0.686 1.255
C 1.722 -0.787 -2.069
C 1.115 -0.066 -0.867
H -0.626 -3.277 -2.301
H -2.984 -0.301 0.248
H 1.415 -0.257 -2.974
H -0.832 -0.610 1.223
N -0.762 -1.669 -0.999
H -2.778 0.426 2.487
H 1.594 -2.812 -1.317
H 2.620 -0.939 0.192
H 2.812 -0.715 -2.017
H 2.785 0.379 1.989
C -0.253 -2.256 -2.229
C -0.407 -0.261 -0.820
H -0.589 -1.712 -3.127
C 0.807 1.196 1.993
H -1.769 -1.761 -0.973
C -0.997 0.205 0.503
H 1.087 2.108 2.527
C -2.748 1.157 1.668
H -3.714 1.659 1.622
C -0.398 1.485 1.104
N 1.755 -0.456 0.391
H -1.346 2.241 2.936
H -1.815 3.102 1.474
N -2.423 0.531 0.388
H 1.679 -2.694 -3.078
H 0.509 0.460 2.745
H 1.282 1.007 -1.025
H -0.104 2.159 0.295

## C=C(CO/C=C/F)SC, C6H9FOS

Vibrational wavenumbers, cm⁻¹: 45, 84, 106, 132, 173, 193, 232, 252, 353, 376, 392, 444, 573, 630, 646, 723, 740, 772, 910, 922, 945, 978, 994, 998, 1035, 1157, 1214, 1245, 1300, 1329, 1335, 1354, 1392, 1439, 1479, 1492, 1504, 1653, 1728, 3027, 3052, 3103, 3142, 3145, 3156, 3224, 3241, 3262
Zero-point energy: 88.1 kcal/mol
Entropy at 298.15 K (vibrations below 60 cm^-1 counted as 60): 421.1 J/(mol K)
Rotational constants (GHz): 2.130, 0.807, 0.736

18
C=C(CO/C=C/F)SC
C 0.785 -0.949 -1.845
O -0.023 1.076 1.001
F 3.038 -0.349 2.246
S -1.316 -1.479 -0.255
H -3.506 -0.879 0.331
C 2.113 0.013 1.332
H -2.406 0.468 0.670
C -2.668 -0.302 -0.050
H -2.949 0.139 -1.004
H 2.377 -0.255 0.324
C 1.005 0.612 1.757
C 0.103 0.947 -0.403
H 1.062 1.353 -0.737
H 1.645 -0.374 -2.164
H 0.631 -1.922 -2.287
H 0.848 0.789 2.810
C -0.048 -0.461 -0.920
H -0.692 1.573 -0.807